## Acidities (calculated, gas phase, 298.15 K, from a machine-learned potential, ±2 kJ/mol)

### COC(N)C(=O)OCC(C)(C)C

{"ion_formed": "CO[C-](N)C(=O)OCC(C)(C)C", "atom": "C", "deprotonation_enthalpy_kj_per_mol": 1556}
{"ion_formed": "COC([NH-])C(=O)OCC(C)(C)C", "atom": "N", "deprotonation_enthalpy_kj_per_mol": 1576}

### COC(N)C(=O)OCC(C)=O

{"ion_formed": "[CH2-]C(=O)COC(=O)C(N)OC", "atom": "C", "deprotonation_enthalpy_kj_per_mol": 1488}
{"ion_formed": "COC(N)C(=O)O[CH-]C(C)=O", "atom": "C", "deprotonation_enthalpy_kj_per_mol": 1489}
{"ion_formed": "CO[C-](N)C(=O)OCC(C)=O", "atom": "C", "deprotonation_enthalpy_kj_per_mol": 1534}
{"ion_formed": "COC([NH-])C(=O)OCC(C)=O", "atom": "N", "deprotonation_enthalpy_kj_per_mol": 1552}

### COC(N)C(=O)OCC(F)(F)F

{"ion_formed": "CO[C-](N)C(=O)OCC(F)(F)F", "atom": "C", "deprotonation_enthalpy_kj_per_mol": 1521}
{"ion_formed": "COC([NH-])C(=O)OCC(F)(F)F", "atom": "N", "deprotonation_enthalpy_kj_per_mol": 1556}

### COC(N)C(=O)OCC(N)=O

{"ion_formed": "COC(N)C(=O)OCC([NH-])=O", "atom": "N", "deprotonation_enthalpy_kj_per_mol": 1458}
{"ion_formed": "COC([NH-])C(=O)OCC(N)=O", "atom": "N", "deprotonation_enthalpy_kj_per_mol": 1506}
{"ion_formed": "CO[C-](N)C(=O)OCC(N)=O", "atom": "C", "deprotonation_enthalpy_kj_per_mol": 1514}
{"ion_formed": "COC(N)C(=O)O[CH-]C(N)=O", "atom": "C", "deprotonation_enthalpy_kj_per_mol": 1541}

### COC(N)C(=O)OCC1CC1

{"ion_formed": "CO[C-](N)C(=O)OCC1CC1", "atom": "C", "deprotonation_enthalpy_kj_per_mol": 1562}
{"ion_formed": "COC([NH-])C(=O)OCC1CC1", "atom": "N", "deprotonation_enthalpy_kj_per_mol": 1585}

### COC(N)C(=O)OCCN

{"ion_formed": "CO[C-](N)C(=O)OCCN", "atom": "C", "deprotonation_enthalpy_kj_per_mol": 1550}
{"ion_formed": "COC([NH-])C(=O)OCCN", "atom": "N", "deprotonation_enthalpy_kj_per_mol": 1562}
{"ion_formed": "COC(N)C(=O)OCC[NH-]", "atom": "N", "deprotonation_enthalpy_kj_per_mol": 1625}

### COC(N)C(=O)OCCc1ccccc1

{"ion_formed": "CO[C-](N)C(=O)OCCc1ccccc1", "atom": "C", "deprotonation_enthalpy_kj_per_mol": 1543}
{"ion_formed": "COC([NH-])C(=O)OCCc1ccccc1", "atom": "N", "deprotonation_enthalpy_kj_per_mol": 1561}

### COC(N)C(=O)OCF

{"ion_formed": "CO[C-](N)C(=O)OCF", "atom": "C", "deprotonation_enthalpy_kj_per_mol": 1525}
{"ion_formed": "COC([NH-])C(=O)OCF", "atom": "N", "deprotonation_enthalpy_kj_per_mol": 1562}

### COC(N)C(=O)OCN

{"ion_formed": "CO[C-](N)C(=O)OCN", "atom": "C", "deprotonation_enthalpy_kj_per_mol": 1561}
{"ion_formed": "COC([NH-])C(=O)OCN", "atom": "N", "deprotonation_enthalpy_kj_per_mol": 1569}

### COC(N)C(=O)OCNC(C)=O

{"ion_formed": "COC(N)C(=O)OC[N-]C(C)=O", "atom": "N", "deprotonation_enthalpy_kj_per_mol": 1465}
{"ion_formed": "CO[C-](N)C(=O)OCNC(C)=O", "atom": "C", "deprotonation_enthalpy_kj_per_mol": 1521}
{"ion_formed": "[CH2-]C(=O)NCOC(=O)C(N)OC", "atom": "C", "deprotonation_enthalpy_kj_per_mol": 1525}

### COC(N)C(=O)OCO

{"ion_formed": "CO[C-](N)C(=O)OCO", "atom": "C", "deprotonation_enthalpy_kj_per_mol": 1530}
{"ion_formed": "COC([NH-])C(=O)OCO", "atom": "N", "deprotonation_enthalpy_kj_per_mol": 1565}

### COC(N)C(=O)OCS

{"ion_formed": "COC(N)C(=O)OC[S-]", "atom": "S", "deprotonation_enthalpy_kj_per_mol": 1427}
{"ion_formed": "CO[C-](N)C(=O)OCS", "atom": "C", "deprotonation_enthalpy_kj_per_mol": 1531}
{"ion_formed": "COC([NH-])C(=O)OCS", "atom": "N", "deprotonation_enthalpy_kj_per_mol": 1566}